**Computed conformers (isolated molecules, atoms numbered as in the SMILES, hydrogens last, ±0.004 eV)**

C=C[C@@H](Cl)N/C=C\Br:

| conformer | shape | energy above the lowest (eV) |
| --- | --- | --- |
| 1 | C1-C2-C3-Cl4 -137°; C2-C3-N5-C6 169°; C3-N5-C6-C7 157° | 0.000 |
| 2 | C1-C2-C3-Cl4 -2°; C2-C3-N5-C6 168°; C3-N5-C6-C7 156° | 0.025 |
| 3 | C1-C2-C3-Cl4 111°; C2-C3-N5-C6 173°; C3-N5-C6-C7 158° | 0.030 |
| 4 | C1-C2-C3-Cl4 -106°; C2-C3-N5-C6 172°; C3-N5-C6-C7 -154° | 0.172 |

Cc1cc([C@@H](NO)Nc2nnc(Cl)s2)c(F)nn1:

| conformer | shape | energy above the lowest (eV) |
| --- | --- | --- |
| 1 | C3-C4-C5-N6 85°; C4-C5-N6-O7 74°; C5-N6-O7-H25 -126°; C4-C5-N8-C9 169°; C5-N8-C9-N10 -8° | 0.000 |
| 2 | C3-C4-C5-N6 85°; C4-C5-N6-O7 74°; C5-N6-O7-H25 -126°; C4-C5-N8-C9 170°; C5-N8-C9-N10 -9° | 0.001 |
| 3 | C3-C4-C5-N6 91°; C4-C5-N6-O7 74°; C5-N6-O7-H25 -122°; C4-C5-N8-C9 67°; C5-N8-C9-N10 14° | 0.062 |
| 4 | C3-C4-C5-N6 127°; C4-C5-N6-O7 -63°; C5-N6-O7-H25 -122°; C4-C5-N8-C9 76°; C5-N8-C9-N10 -7° | 0.138 |

C=C[C@@H](F)C[C@H](C=C)c1cccs1:

| conformer | shape | energy above the lowest (eV) |
| --- | --- | --- |
| 1 | C1-C2-C3-F4 -4°; C2-C3-C5-C6 178°; C3-C5-C6-C7 -66°; C5-C6-C7-C8 113°; C5-C6-C9-C10 -118° | 0.000 |
| 2 | C1-C2-C3-F4 123°; C2-C3-C5-C6 -179°; C3-C5-C6-C7 -65°; C5-C6-C7-C8 113°; C5-C6-C9-C10 -119° | 0.001 |
| 3 | C1-C2-C3-F4 124°; C2-C3-C5-C6 67°; C3-C5-C6-C7 -175°; C5-C6-C7-C8 118°; C5-C6-C9-C10 56° | 0.010 |
| 4 | C1-C2-C3-F4 122°; C2-C3-C5-C6 176°; C3-C5-C6-C7 -71°; C5-C6-C7-C8 -12°; C5-C6-C9-C10 -104° | 0.035 |
| 5 | C1-C2-C3-F4 -133°; C2-C3-C5-C6 -178°; C3-C5-C6-C7 -65°; C5-C6-C7-C8 114°; C5-C6-C9-C10 -119° | 0.037 |